# Bonds broken and formed, calculated (gas phase, 298.15 K, bond dissociation enthalpies in kJ/mol, ±3 kJ/mol)

C=CC1CN(Cc2ccccc2)CCO1 + BrBr (bromine) → BrCc1ccccc1 + C=CC1CN(Br)CCO1; broken C-N in C=CC1CN(Cc2ccccc2)CCO1 290.9, Br-Br in BrBr (bromine) 192.5; formed C-Br in BrCc1ccccc1 244.8, N-Br in C=CC1CN(Br)CCO1 200.9; ΔH 483.4 - 445.7 = 37.7 kJ/mol